# Computed bond lengths and angles (isolated molecules, atoms numbered as in the SMILES, hydrogens last)

## CCO[C@H]1CCC[C@H]1/C=N/C(=N\O)N(C(C)=O)c1cnsc1

{"bond": "C1-C2", "length_angstrom": 1.508}
{"bond": "C2-O3", "length_angstrom": 1.420}
{"bond": "O3-C4", "length_angstrom": 1.416}
{"bond": "C4-C5", "length_angstrom": 1.525}
{"bond": "C5-C6", "length_angstrom": 1.541}
{"bond": "C6-C7", "length_angstrom": 1.547}
{"bond": "C7-C8", "length_angstrom": 1.537}
{"bond": "C8-C9", "length_angstrom": 1.483}
{"bond": "C9=N10", "length_angstrom": 1.279}
{"bond": "N10-C11", "length_angstrom": 1.397}
{"bond": "C11=N12", "length_angstrom": 1.286}
{"bond": "N12-O13", "length_angstrom": 1.371}
{"bond": "C11-N14", "length_angstrom": 1.413}
{"bond": "N14-C15", "length_angstrom": 1.395}
{"bond": "C15-C16", "length_angstrom": 1.505}
{"bond": "C15=O17", "length_angstrom": 1.211}
{"bond": "N14-C18", "length_angstrom": 1.414}
{"bond": "C18:C19", "length_angstrom": 1.426}
{"bond": "C19:N20", "length_angstrom": 1.317}
{"bond": "N20:S21", "length_angstrom": 1.644}
{"bond": "S21:C22", "length_angstrom": 1.696}
{"bond": "C8-C4", "length_angstrom": 1.534}
{"bond": "C22:C18", "length_angstrom": 1.371}

{"angle": "C1-C2-O3", "value_degrees": 108.3}
{"angle": "C2-O3-C4", "value_degrees": 113.1}
{"angle": "O3-C4-C5", "value_degrees": 111.8}
{"angle": "O3-C4-C8", "value_degrees": 107.1}
{"angle": "C5-C4-C8", "value_degrees": 102.2}
{"angle": "C4-C5-C6", "value_degrees": 104.6}
{"angle": "C5-C6-C7", "value_degrees": 105.9}
{"angle": "C6-C7-C8", "value_degrees": 105.1}
{"angle": "C7-C8-C9", "value_degrees": 114.1}
{"angle": "C7-C8-C4", "value_degrees": 102.6}
{"angle": "C9-C8-C4", "value_degrees": 112.0}
{"angle": "C8-C9-N10", "value_degrees": 121.6}
{"angle": "C9-N10-C11", "value_degrees": 119.2}
{"angle": "N10-C11-N12", "value_degrees": 120.5}

## CCO[C@H]1CCC[C@H]1/C=N\C(=N/O)N(C(C)=O)c1cnsc1

{"bond": "C1-C2", "length_angstrom": 1.509}
{"bond": "C2-O3", "length_angstrom": 1.416}
{"bond": "O3-C4", "length_angstrom": 1.418}
{"bond": "C4-C5", "length_angstrom": 1.526}
{"bond": "C5-C6", "length_angstrom": 1.541}
{"bond": "C6-C7", "length_angstrom": 1.545}
{"bond": "C7-C8", "length_angstrom": 1.540}
{"bond": "C8-C9", "length_angstrom": 1.490}
{"bond": "C9=N10", "length_angstrom": 1.275}
{"bond": "N10-C11", "length_angstrom": 1.391}
{"bond": "C11=N12", "length_angstrom": 1.279}
{"bond": "N12-O13", "length_angstrom": 1.406}
{"bond": "C11-N14", "length_angstrom": 1.416}
{"bond": "N14-C15", "length_angstrom": 1.390}
{"bond": "C15-C16", "length_angstrom": 1.504}
{"bond": "C15=O17", "length_angstrom": 1.211}
{"bond": "N14-C18", "length_angstrom": 1.414}
{"bond": "C18:C19", "length_angstrom": 1.422}
{"bond": "C19:N20", "length_angstrom": 1.316}
{"bond": "N20:S21", "length_angstrom": 1.648}
{"bond": "S21:C22", "length_angstrom": 1.695}
{"bond": "C8-C4", "length_angstrom": 1.529}
{"bond": "C22:C18", "length_angstrom": 1.370}

{"angle": "C1-C2-O3", "value_degrees": 108.1}
{"angle": "C2-O3-C4", "value_degrees": 113.4}
{"angle": "O3-C4-C5", "value_degrees": 112.0}
{"angle": "O3-C4-C8", "value_degrees": 107.3}
{"angle": "C5-C4-C8", "value_degrees": 101.9}
{"angle": "C4-C5-C6", "value_degrees": 104.6}
{"angle": "C5-C6-C7", "value_degrees": 105.9}
{"angle": "C6-C7-C8", "value_degrees": 104.8}
{"angle": "C7-C8-C9", "value_degrees": 112.5}
{"angle": "C7-C8-C4", "value_degrees": 102.9}
{"angle": "C9-C8-C4", "value_degrees": 114.2}
{"angle": "C8-C9-N10", "value_degrees": 127.3}
{"angle": "C9-N10-C11", "value_degrees": 121.3}
{"angle": "N10-C11-N12", "value_degrees": 127.2}

## CCO[C@H]1CCC[C@H]1/C=N\C(=N\O)N(C(C)=O)c1cnsc1

{"bond": "C1-C2", "length_angstrom": 1.509}
{"bond": "C2-O3", "length_angstrom": 1.418}
{"bond": "O3-C4", "length_angstrom": 1.417}
{"bond": "C4-C5", "length_angstrom": 1.525}
{"bond": "C5-C6", "length_angstrom": 1.540}
{"bond": "C6-C7", "length_angstrom": 1.547}
{"bond": "C7-C8", "length_angstrom": 1.537}
{"bond": "C8-C9", "length_angstrom": 1.493}
{"bond": "C9=N10", "length_angstrom": 1.276}
{"bond": "N10-C11", "length_angstrom": 1.397}
{"bond": "C11=N12", "length_angstrom": 1.278}
{"bond": "N12-O13", "length_angstrom": 1.406}
{"bond": "C11-N14", "length_angstrom": 1.416}
{"bond": "N14-C15", "length_angstrom": 1.388}
{"bond": "C15-C16", "length_angstrom": 1.503}
{"bond": "C15=O17", "length_angstrom": 1.211}
{"bond": "N14-C18", "length_angstrom": 1.412}
{"bond": "C18:C19", "length_angstrom": 1.421}
{"bond": "C19:N20", "length_angstrom": 1.316}
{"bond": "N20:S21", "length_angstrom": 1.649}
{"bond": "S21:C22", "length_angstrom": 1.696}
{"bond": "C8-C4", "length_angstrom": 1.533}
{"bond": "C22:C18", "length_angstrom": 1.370}

{"angle": "C1-C2-O3", "value_degrees": 108.0}
{"angle": "C2-O3-C4", "value_degrees": 113.1}
{"angle": "O3-C4-C5", "value_degrees": 112.3}
{"angle": "O3-C4-C8", "value_degrees": 107.3}
{"angle": "C5-C4-C8", "value_degrees": 102.1}
{"angle": "C4-C5-C6", "value_degrees": 104.7}
{"angle": "C5-C6-C7", "value_degrees": 105.9}
{"angle": "C6-C7-C8", "value_degrees": 105.2}
{"angle": "C7-C8-C9", "value_degrees": 113.4}
{"angle": "C7-C8-C4", "value_degrees": 103.1}
{"angle": "C9-C8-C4", "value_degrees": 112.4}
{"angle": "C8-C9-N10", "value_degrees": 128.2}
{"angle": "C9-N10-C11", "value_degrees": 120.9}
{"angle": "N10-C11-N12", "value_degrees": 120.2}

## CCO[C@H]1CCC[C@H]1/C=N\CN(C)c1cnno1

{"bond": "C1-C2", "length_angstrom": 1.508}
{"bond": "C2-O3", "length_angstrom": 1.421}
{"bond": "O3-C4", "length_angstrom": 1.416}
{"bond": "C4-C5", "length_angstrom": 1.535}
{"bond": "C5-C6", "length_angstrom": 1.526}
{"bond": "C6-C7", "length_angstrom": 1.525}
{"bond": "C7-C8", "length_angstrom": 1.536}
{"bond": "C8-C9", "length_angstrom": 1.498}
{"bond": "C9=N10", "length_angstrom": 1.276}
{"bond": "N10-C11", "length_angstrom": 1.453}
{"bond": "C11-N12", "length_angstrom": 1.454}
{"bond": "N12-C13", "length_angstrom": 1.455}
{"bond": "N12-C14", "length_angstrom": 1.358}
{"bond": "C14:C15", "length_angstrom": 1.374}
{"bond": "C15:N16", "length_angstrom": 1.366}
{"bond": "N16:N17", "length_angstrom": 1.244}
{"bond": "N17:O18", "length_angstrom": 1.491}
{"bond": "C8-C4", "length_angstrom": 1.565}
{"bond": "O18:C14", "length_angstrom": 1.325}

{"angle": "C1-C2-O3", "value_degrees": 108.1}
{"angle": "C2-O3-C4", "value_degrees": 113.1}
{"angle": "O3-C4-C5", "value_degrees": 108.3}
{"angle": "O3-C4-C8", "value_degrees": 113.9}
{"angle": "C5-C4-C8", "value_degrees": 105.2}
{"angle": "C4-C5-C6", "value_degrees": 106.1}
{"angle": "C5-C6-C7", "value_degrees": 102.4}
{"angle": "C6-C7-C8", "value_degrees": 102.8}
{"angle": "C7-C8-C9", "value_degrees": 111.6}
{"angle": "C7-C8-C4", "value_degrees": 104.3}
{"angle": "C9-C8-C4", "value_degrees": 113.4}
{"angle": "C8-C9-N10", "value_degrees": 131.0}
{"angle": "C9-N10-C11", "value_degrees": 120.4}
{"angle": "N10-C11-N12", "value_degrees": 109.7}

## CCO[C@H]1CCC[C@@H]1/C=N\CN(C)c1cnno1

{"bond": "C1-C2", "length_angstrom": 1.509}
{"bond": "C2-O3", "length_angstrom": 1.415}
{"bond": "O3-C4", "length_angstrom": 1.412}
{"bond": "C4-C5", "length_angstrom": 1.547}
{"bond": "C5-C6", "length_angstrom": 1.537}
{"bond": "C6-C7", "length_angstrom": 1.529}
{"bond": "C7-C8", "length_angstrom": 1.528}
{"bond": "C8-C9", "length_angstrom": 1.497}
{"bond": "C9=N10", "length_angstrom": 1.273}
{"bond": "N10-C11", "length_angstrom": 1.454}
{"bond": "C11-N12", "length_angstrom": 1.454}
{"bond": "N12-C13", "length_angstrom": 1.454}
{"bond": "N12-C14", "length_angstrom": 1.359}
{"bond": "C14:C15", "length_angstrom": 1.374}
{"bond": "C15:N16", "length_angstrom": 1.366}
{"bond": "N16:N17", "length_angstrom": 1.245}
{"bond": "N17:O18", "length_angstrom": 1.489}
{"bond": "C8-C4", "length_angstrom": 1.532}
{"bond": "O18:C14", "length_angstrom": 1.325}

{"angle": "C1-C2-O3", "value_degrees": 108.3}
{"angle": "C2-O3-C4", "value_degrees": 112.8}
{"angle": "O3-C4-C5", "value_degrees": 114.7}
{"angle": "O3-C4-C8", "value_degrees": 108.0}
{"angle": "C5-C4-C8", "value_degrees": 105.6}
{"angle": "C4-C5-C6", "value_degrees": 105.8}
{"angle": "C5-C6-C7", "value_degrees": 104.2}
{"angle": "C6-C7-C8", "value_degrees": 102.2}
{"angle": "C7-C8-C9", "value_degrees": 113.5}
{"angle": "C7-C8-C4", "value_degrees": 103.6}
{"angle": "C9-C8-C4", "value_degrees": 111.6}
{"angle": "C8-C9-N10", "value_degrees": 131.2}
{"angle": "C9-N10-C11", "value_degrees": 119.9}
{"angle": "N10-C11-N12", "value_degrees": 109.6}

## CCO[C@H]1CCC[C@H]1O[C@H](Cc1cccnn1)[C@H]1CCCO[C@H]1O

{"bond": "C1-C2", "length_angstrom": 1.508}
{"bond": "C2-O3", "length_angstrom": 1.420}
{"bond": "O3-C4", "length_angstrom": 1.416}
{"bond": "C4-C5", "length_angstrom": 1.521}
{"bond": "C5-C6", "length_angstrom": 1.547}
{"bond": "C6-C7", "length_angstrom": 1.541}
{"bond": "C7-C8", "length_angstrom": 1.526}
{"bond": "C8-O9", "length_angstrom": 1.417}
{"bond": "O9-C10", "length_angstrom": 1.423}
{"bond": "C10-C11", "length_angstrom": 1.534}
{"bond": "C11-C12", "length_angstrom": 1.500}
{"bond": "C12:C13", "length_angstrom": 1.397}
{"bond": "C13:C14", "length_angstrom": 1.376}
{"bond": "C14:C15", "length_angstrom": 1.393}
{"bond": "C15:N16", "length_angstrom": 1.330}
{"bond": "N16:N17", "length_angstrom": 1.331}
{"bond": "C10-C18", "length_angstrom": 1.526}
{"bond": "C18-C19", "length_angstrom": 1.528}
{"bond": "C19-C20", "length_angstrom": 1.524}
{"bond": "C20-C21", "length_angstrom": 1.516}
{"bond": "C21-O22", "length_angstrom": 1.425}
{"bond": "O22-C23", "length_angstrom": 1.401}
{"bond": "C23-O24", "length_angstrom": 1.406}
{"bond": "C8-C4", "length_angstrom": 1.533}
{"bond": "N17:C12", "length_angstrom": 1.335}
{"bond": "C23-C18", "length_angstrom": 1.535}

{"angle": "C1-C2-O3", "value_degrees": 108.2}
{"angle": "C2-O3-C4", "value_degrees": 113.8}
{"angle": "O3-C4-C5", "value_degrees": 109.0}
{"angle": "O3-C4-C8", "value_degrees": 109.6}
{"angle": "C5-C4-C8", "value_degrees": 101.7}
{"angle": "C4-C5-C6", "value_degrees": 105.0}
{"angle": "C5-C6-C7", "value_degrees": 105.6}
{"angle": "C6-C7-C8", "value_degrees": 105.0}
{"angle": "C7-C8-O9", "value_degrees": 110.9}
{"angle": "C7-C8-C4", "value_degrees": 102.9}
{"angle": "O9-C8-C4", "value_degrees": 114.2}
{"angle": "C8-O9-C10", "value_degrees": 116.3}
{"angle": "O9-C10-C11", "value_degrees": 110.9}
{"angle": "O9-C10-C18", "value_degrees": 107.5}